## Calculated geometry (gas phase, Å, at the energy minimum)

### CS(=O)(=O)[C@@](N)(C#N)CC(F)F, C5H8F2N2O2S

Rotational constants (GHz): 1.344, 0.560, 0.515

20
C5H8F2N2O2S
C -0.05 0.19 0.03
F -2.81 -0.72 2.33
C -0.86 0.68 -1.09
H -1.21 -1.58 0.49
H 1.29 0.93 1.35
C -2.17 0.05 1.42
O 2.10 -1.20 0.45
F -1.86 1.23 2.05
C 2.04 -0.02 -1.88
H 2.43 0.88 -1.42
C -0.91 -0.65 0.98
H 1.35 0.20 -2.68
N -1.51 1.07 -1.97
S 1.21 -0.97 -0.65
H -2.86 0.28 0.61
N 0.70 1.29 0.60
H -0.32 -0.90 1.86
H 2.85 -0.66 -2.23
O 0.52 -2.05 -1.27
H 0.07 1.97 1.00

### CS(=O)(=O)[C@@](N)(C#N)CC1CC1, C7H12N2O2S

Rotational constants (GHz): 1.440, 0.584, 0.527

24
C7H12N2O2S
N -1.67 1.03 1.80
C 0.99 -0.04 -0.19
N -1.29 -0.26 -1.30
C -1.15 0.42 0.97
C 2.51 2.05 -0.30
H -2.39 -3.48 0.91
H 0.86 1.59 -1.67
O 0.13 -2.31 1.61
H -2.87 -2.15 -0.19
H -1.36 0.71 -1.58
O -0.22 -2.86 -0.79
H 2.98 2.69 -1.03
S -0.60 -2.14 0.39
H -2.62 -1.83 1.56
C 1.23 1.37 -0.67
H 0.80 3.45 -0.02
H 3.19 1.51 0.34
C -2.31 -2.42 0.70
H 1.45 -0.18 0.79
C 1.21 2.51 0.31
H -0.83 -0.78 -2.04
C -0.51 -0.37 -0.08
H 1.03 2.27 1.34
H 1.44 -0.76 -0.87

### CS(=O)(=O)[C@@](N)(C#N)CCN, C5H11N3O2S

Rotational constants (GHz): 1.532, 0.746, 0.666

22
C5H11N3O2S
H 2.00 1.21 3.23
C 1.97 0.83 2.21
C 0.21 0.04 0.13
N 2.00 -1.83 -0.32
C 1.22 -1.00 -0.12
O -0.07 -0.73 2.66
H -2.35 -1.59 -1.58
H -1.44 -1.27 0.61
N 0.59 1.26 -0.56
H -1.04 -0.64 -3.48
H 2.27 1.59 1.50
S 0.27 0.44 1.92
H -1.87 0.48 -2.66
N -1.10 -0.17 -2.59
C -1.35 -1.14 -1.52
H -1.90 0.31 -0.01
H -0.63 -1.95 -1.63
H 0.42 1.10 -1.55
H 2.56 -0.07 2.11
O -0.51 1.64 2.05
H -0.04 1.99 -0.25
C -1.20 -0.52 -0.14

### CS(=O)(=O)C[C@@](N)(C#N)[C@@H]1CO1, C6H10N2O3S

Rotational constants (GHz): 1.296, 0.617, 0.557

22
C6H10N2O3S
C 0.20 0.18 -0.74
O 1.96 -1.68 0.64
H -3.34 -0.40 -1.84
S -1.37 0.69 -1.42
H -0.47 2.08 0.94
C -2.41 -0.72 -1.37
H 0.90 0.89 -1.17
O -1.11 0.99 -2.80
C 0.34 0.23 0.79
H -2.60 -1.01 -0.34
N -1.58 -1.15 1.97
H 2.78 -0.20 -0.66
H -1.96 -1.53 -1.94
H 1.80 -0.38 2.30
H 0.42 -0.82 -1.12
C 2.81 -0.56 0.36
N 0.38 1.61 1.23
C -0.74 -0.55 1.44
O -1.92 1.70 -0.56
H 0.44 1.66 2.24
C 1.65 -0.43 1.23
H 3.79 -0.61 0.82

### CS(=O)(=O)C[C@@](N)(C#N)[N+](=O)[O-], C4H7N3O4S

Rotational constants (GHz): 1.381, 0.646, 0.592

19
C4H7N3O4S
H 0.98 -1.19 1.63
O -2.31 0.34 1.65
H -0.38 2.44 -0.38
H -1.07 -0.08 -1.22
N 1.01 -1.79 0.82
C -0.78 -0.53 -0.27
N 1.63 0.13 -0.65
C -1.27 2.22 0.20
N 0.86 -2.60 -2.47
O 0.14 0.75 1.82
H 1.93 -2.20 0.73
H -2.16 2.15 -0.43
H -1.44 -1.36 -0.04
C 0.77 -1.93 -1.53
S -1.07 0.68 1.03
O 1.20 1.02 -1.37
H -1.42 2.95 0.99
C 0.65 -1.07 -0.34
O 2.73 0.07 -0.17

### CS(=O)(=O)C[C@@H](N)C#N, C4H8N2O2S

Rotational constants (GHz): 2.219, 1.152, 0.950

17
C4H8N2O2S
N -1.03 0.39 2.04
N -0.60 2.58 -0.65
C 1.52 -0.08 -1.59
O 1.61 -0.20 1.00
H -0.03 0.47 2.20
H -1.08 -1.02 -1.04
H 2.60 -0.13 -1.63
S 1.08 -0.94 -0.11
C -0.70 -0.87 -0.03
H 1.08 -0.59 -2.44
C -0.91 1.61 -0.10
H -2.39 0.29 0.49
H -1.48 1.18 2.49
C -1.31 0.38 0.62
H -0.97 -1.73 0.58
H 1.19 0.96 -1.53
O 1.42 -2.31 -0.29